## Conformers (calculated, isolated molecules, atoms numbered as in the SMILES, hydrogens last, ±0.1 kcal/mol)

### CN(C)[C@H]1CO[C@@H]2CCNC[C@]2(NN)C1

conformer: shape | ΔE (kcal/mol)
1: C1-N2-C4-C5 -74°; C11-C12-N13-N14 -60°; C12-N13-N14-H34 93°; N2 on C4 equatorial; C8 on C7 equatorial; C11 on C12 axial; N13 on C12 equatorial; O6 on C7 axial; N13 on C12 axial; C15 on C12 equatorial | 0.00
2: C1-N2-C4-C5 63°; C11-C12-N13-N14 -70°; C12-N13-N14-H34 154°; N2 on C4 equatorial; C8 on C7 equatorial; C11 on C12 axial; N13 on C12 equatorial; O6 on C7 axial; N13 on C12 axial; C15 on C12 equatorial | 1.17
3: C1-N2-C4-C5 -52°; C11-C12-N13-N14 170°; C12-N13-N14-H34 85°; N2 on C4 equatorial; C8 on C7 equatorial; C11 on C12 axial; N13 on C12 equatorial; O6 on C7 axial; N13 on C12 axial; C15 on C12 equatorial | 2.03
4: C1-N2-C4-C5 -179°; C11-C12-N13-N14 176°; C12-N13-N14-H34 89°; N2 on C4 equatorial; C8 on C7 equatorial; C11 on C12 axial; N13 on C12 equatorial; O6 on C7 axial; N13 on C12 axial; C15 on C12 equatorial | 3.05
5: C1-N2-C4-C5 -52°; C11-C12-N13-N14 47°; C12-N13-N14-H34 99°; N2 on C4 equatorial; C8 on C7 equatorial; C11 on C12 axial; N13 on C12 equatorial; O6 on C7 axial; N13 on C12 axial; C15 on C12 equatorial; hydrogen bond N14-H···N10 2.09 Å | 3.71

### CN(C)[C@H]1CO[C@@H]2CCNC[C@@]2(NN)C1

1: C1-N2-C4-C5 -179°; C11-C12-N13-N14 75°; C12-N13-N14-H34 -153°; N2 on C4 equatorial; C8 on C7 equatorial; C11 on C12 equatorial; N13 on C12 axial; O6 on C7 equatorial; N13 on C12 axial; C15 on C12 equatorial | 0.00
2: C1-N2-C4-C5 -76°; C11-C12-N13-N14 76°; C12-N13-N14-H34 -153°; N2 on C4 equatorial; C8 on C7 equatorial; C11 on C12 equatorial; N13 on C12 axial; O6 on C7 equatorial; N13 on C12 axial; C15 on C12 equatorial | 0.44
3: C1-N2-C4-C5 -56°; C11-C12-N13-N14 74°; C12-N13-N14-H34 88°; N2 on C4 equatorial; C8 on C7 equatorial; C11 on C12 equatorial; N13 on C12 axial; O6 on C7 equatorial; N13 on C12 axial; C15 on C12 equatorial | 1.10
4: C1-N2-C4-C5 73°; C11-C12-N13-N14 79°; C12-N13-N14-H34 35°; N2 on C4 equatorial; C8 on C7 equatorial; C11 on C12 equatorial; N13 on C12 axial; O6 on C7 equatorial; N13 on C12 axial; C15 on C12 equatorial | 1.60